Computed bonds broken and formed (isolated molecules, 298.15 K, bond dissociation enthalpies in kcal/mol, ±0.5 kcal/mol):

C=Cc1cnncn1 + CCl (chloromethane) → C=Cc1cnnc(C)n1 + Cl (hydrogen chloride)
Broken: C-H in C=Cc1cnncn1 109.8, C-Cl in CCl (chloromethane) 83.6
Formed: C-C in C=Cc1cnnc(C)n1 104.1, H-Cl in Cl (hydrogen chloride) 103.0
ΔH = 193.4 - 207.1 = -13.7 kcal/mol

COP(=O)(OC)Oc1ncccc1S(C)(=O)=O + ClCl (chlorine) → COP(=O)(OCCl)Oc1ncccc1S(C)(=O)=O + Cl (hydrogen chloride)
Broken: C-H in COP(=O)(OC)Oc1ncccc1S(C)(=O)=O 100.9, Cl-Cl in ClCl (chlorine) 57.8
Formed: C-Cl in COP(=O)(OCCl)Oc1ncccc1S(C)(=O)=O 83.9, H-Cl in Cl (hydrogen chloride) 103.0
ΔH = 158.7 - 186.9 = -28.2 kcal/mol

O=C(O)C1CCCC(C2CC2)O1 + C (methane) → CC(=O)O (acetic acid) + C1CCC(C2CC2)OC1
Broken: C-C in O=C(O)C1CCCC(C2CC2)O1 89.2, C-H in C (methane) 104.7
Formed: C-C in CC(=O)O (acetic acid) 93.8, C-H in C1CCC(C2CC2)OC1 95.9
ΔH = 193.9 - 189.7 = 4.2 kcal/mol

COC(=O)C(C)CC1CC1 + S (hydrogen sulfide) → CC(S)CC1CC1 + COC=O (methyl formate)
Broken: C-C in COC(=O)C(C)CC1CC1 93.0, S-H in S (hydrogen sulfide) 90.9
Formed: C-S in CC(S)CC1CC1 74.3, C-H in COC=O (methyl formate) 99.4
ΔH = 183.9 - 173.7 = 10.2 kcal/mol

C#CCN(C=O)CO + F (hydrogen fluoride) → C#CF (fluoroacetylene) + CN(C=O)CO
Broken: C-C in C#CCN(C=O)CO 116.0, F-H in F (hydrogen fluoride) 136.3
Formed: C-F in C#CF (fluoroacetylene) 129.6, C-H in CN(C=O)CO 94.1
ΔH = 252.3 - 223.7 = 28.6 kcal/mol